## Computed geometry and vibrations (isolated molecules, Å, at the energy minimum)

### CNc1nocc1Cl, C4H5ClN2O

13
CNc1nocc1Cl C4H5ClN2O
N 0.777 0.723 -0.470
C -0.009 -0.181 0.183
O -1.611 -1.038 1.365
H -0.960 -2.986 1.551
C -0.733 -2.020 1.138
H -0.664 1.886 -1.510
N -1.153 0.139 0.743
H 0.950 2.609 -1.310
C 0.188 1.998 -0.837
C 0.300 -1.558 0.402
H 1.394 0.306 -1.146
H -0.158 2.501 0.063
Cl 1.679 -2.380 -0.171

Harmonic vibrations (cm^-1): 112, 148, 164, 228, 260, 359, 449, 502, 551, 570, 713, 736, 841, 904, 931, 1063, 1145, 1160, 1172, 1189, 1291, 1396, 1463, 1496, 1518, 1530, 1601, 1651, 3032, 3116, 3157, 3282, 3621
Zero-point energy: 59.1 kcal/mol
Entropy at 298.15 K (vibrations below 60 cm^-1 counted as 60): 361.8 J/(mol K)
Rotational constants (GHz): 2.376, 1.550, 0.945

### CNc1nonc1C(=O)O[C@@H](Cl)NC[C@@H]1CCCCN1, C11H18ClN5O3

38
CNc1nonc1C(=O)O[C@@H](Cl)NC[C@@H]1CCCCN1 C11H18ClN5O3
C 1.320 0.429 -0.848
C 2.644 0.734 -1.552
H 0.751 -0.039 2.448
H 0.945 -0.552 -1.134
H 1.750 1.331 0.961
C 2.457 0.891 -3.059
O -1.476 -0.302 3.126
C -1.675 0.141 2.019
H 2.153 -0.306 -4.826
H 3.791 -0.349 -0.288
C 3.427 -1.562 -1.878
O -0.751 0.265 1.062
N -4.251 0.378 3.743
H 4.265 -1.074 -3.783
H 3.369 1.331 -3.465
N 1.540 0.411 0.598
C -3.000 0.615 1.603
H -5.409 0.101 5.434
C -5.552 0.277 4.373
H -6.152 -0.531 3.949
N -3.305 1.028 0.403
H 3.115 -2.413 -3.828
H 1.640 1.587 -3.256
Cl 0.566 -1.977 1.146
N 3.691 -0.250 -1.290
N -5.166 1.111 1.699
C -4.168 0.673 2.428
C 0.570 -0.208 1.393
H -3.479 -0.157 4.103
H 0.563 1.165 -1.134
H 2.511 -2.029 -1.487
O -4.613 1.338 0.439
H -6.094 1.210 4.239
H 4.257 -2.216 -1.611
H 1.241 -0.858 -3.437
C 2.207 -0.449 -3.747
H 3.006 1.688 -1.155
C 3.313 -1.435 -3.387

Harmonic vibrations (cm^-1): 17, 21, 29, 46, 57, 83, 92, 116, 129, 140, 149, 192, 198, 219, 235, 276, 288, 338, 353, 379, 414, 424, 435, 445, 487, 501, 506, 587, 598, 608, 625, 654, 701, 739, 785, 792, 807, 822, 841, 855, 875, 896, 903, 922, 944, 961, 965, 1032, 1034, 1046, 1073, 1086, 1089, 1092, 1159, 1163, 1167, 1177, 1196, 1198, 1214, 1232, 1260, 1297, 1310, 1313, 1325, 1336, 1362, 1369, 1389, 1390, 1392, 1410, 1423, 1453, 1462, 1481, 1491, 1494, 1496, 1498, 1502, 1509, 1516, 1527, 1528, 1596, 1651, 1771, 2955, 3006, 3024, 3027, 3035, 3037, 3042, 3078, 3082, 3087, 3092, 3111, 3115, 3157, 3158, 3525, 3548, 3630
Zero-point energy: 195.4 kcal/mol
Entropy at 298.15 K (vibrations below 60 cm^-1 counted as 60): 607.8 J/(mol K)
Rotational constants (GHz): 0.715, 0.125, 0.114

### CNc1nonc1N(C)C, C5H10N4O

20
CNc1nonc1N(C)C C5H10N4O
N -0.670 1.110 0.501
O -1.778 -1.670 -1.287
H 1.591 -3.179 0.491
H 0.664 2.701 0.700
N 1.398 -1.115 0.011
N -1.996 -0.421 -0.758
H 3.104 -2.254 0.326
C 2.100 -2.389 -0.065
H 2.165 -2.696 -1.105
H 1.253 1.367 -0.305
H -2.328 2.265 -0.154
H 1.507 -0.633 0.890
N -0.476 -2.086 -1.059
H -1.655 2.671 1.441
C -0.869 -0.060 -0.214
C -1.893 1.855 0.763
C 0.382 1.963 -0.049
C 0.088 -1.114 -0.405
H 0.041 2.486 -0.949
H -2.625 1.200 1.227

Harmonic vibrations (cm^-1): 70, 126, 148, 171, 183, 235, 238, 276, 318, 335, 383, 476, 575, 584, 602, 646, 763, 779, 889, 949, 966, 1030, 1082, 1086, 1129, 1156, 1188, 1188, 1216, 1251, 1343, 1437, 1451, 1464, 1475, 1491, 1496, 1506, 1509, 1515, 1520, 1541, 1608, 1653, 2996, 3007, 3032, 3097, 3102, 3116, 3147, 3152, 3155, 3579
Zero-point energy: 103.5 kcal/mol
Entropy at 298.15 K (vibrations below 60 cm^-1 counted as 60): 409.0 J/(mol K)
Rotational constants (GHz): 2.029, 1.129, 0.775